Electron affinities of radicals (computed, isolated molecules, 298.15 K, from a machine-learned potential, ±3 kJ/mol)

radical: anion; electron affinity (kJ/mol)
[C]#Cc1[nH]ccc1NS(=O)(=O)C1C(C#N)NCC1OC: [C-]#Cc1[nH]ccc1NS(=O)(=O)C1C(C#N)NCC1OC; 336.9
C#CC1=C(NS(=O)(=O)C2C(C#N)NCC2OC)C=C[N]1: C#Cc1[n-]ccc1NS(=O)(=O)C1C(C#N)NCC1OC; 302.8
C#Cc1[nH]ccc1[N]S(=O)(=O)C1C(C#N)NCC1OC: C#Cc1[nH]ccc1[N-]S(=O)(=O)C1C(C#N)NCC1OC; 313.5
C#Cc1[nH]ccc1NS(=O)(=O)[C]1C(C#N)NCC1OC: C#Cc1[nH]ccc1NS(=O)(=O)[C-]1C(C#N)NCC1OC; 268.0
C#Cc1[nH]ccc1NS(=O)(=O)C1[C](C#N)NCC1OC: C#Cc1[nH]ccc1NS(=O)(=O)C1[C-](C#N)NCC1OC; 167.2
C#Cc1[nH]ccc1NS(=O)(=O)C1C(C#N)[N]CC1OC: C#Cc1[nH]ccc1NS(=O)(=O)C1C(C#N)[N-]CC1OC; 193.4
[C]#Cc1[nH]ccc1S: [C-]#Cc1[nH]ccc1S; 273.7
C#CC1=C(S)C=C[N]1: C#Cc1[n-]ccc1S; 249.4
C#Cc1[nH]ccc1[S]: C#Cc1[nH]ccc1[S-]; 194.4
[C]#Cc1[nH]nc(C(=O)OC)c1S: [C-]#Cc1[nH]nc(C(=O)OC)c1S; 345.9
C#CC1=C(S)C(C(=O)OC)=N[N]1: C#Cc1[n-]nc(C(=O)OC)c1S; 335.6
C#Cc1[nH]nc(C(=O)OC)c1[S]: C#Cc1[nH]nc(C(=O)OC)c1[S-]; 248.7
[C]#Cc1c(Br)cc(C(F)(F)F)c(C(F)F)c1N(C)C: [C-]#Cc1c(Br)cc(C(F)(F)F)c(C(F)F)c1N(C)C; 386.4
[C]#Cc1c(C(=O)Cc2ccccc2F)cnc(CO)c1OC: [C-]#Cc1c(C(=O)Cc2ccccc2F)cnc(CO)c1OC; 411.0
C#Cc1c(C(=O)[CH]c2ccccc2F)cnc(CO)c1OC: C#Cc1c(C(=O)[CH-]c2ccccc2F)cnc(CO)c1OC; 269.6
C#Cc1c(C(=O)Cc2ccccc2F)cnc(C[O])c1OC: C#Cc1c(C(=O)Cc2ccccc2F)cnc(C[O-])c1OC; 242.4
[C]#Cc1c(C(=O)Nc2ccc3nc[nH]c3c2)ccn1C(F)(F)F: [C-]#Cc1c(C(=O)Nc2ccc3nc[nH]c3c2)ccn1C(F)(F)F; 380.2
C#Cc1c(C(=O)[N]c2ccc3nc[nH]c3c2)ccn1C(F)(F)F: C#Cc1c(C(=O)[N-]c2ccc3nc[nH]c3c2)ccn1C(F)(F)F; 285.4
C#Cc1c(C(=O)Nc2ccc3c(c2)[N]C=N3)ccn1C(F)(F)F: C#Cc1c(C(=O)Nc2ccc3nc[n-]c3c2)ccn1C(F)(F)F; 302.3
[C]#Cc1c(C(=O)OC(=O)OC)ccc(NC(=O)O)c1C: [C-]#Cc1c(C(=O)OC(=O)OC)ccc(NC(=O)O)c1C; 373.8
C#Cc1c(C(=O)OC(=O)OC)ccc([N]C(=O)O)c1C: C#Cc1c(C(=O)OC(=O)OC)ccc([N-]C(=O)O)c1C; 329.8
C#Cc1c(C(=O)OC(=O)OC)ccc(NC([O])=O)c1C: C#Cc1c(C(=O)OC(=O)OC)ccc(NC(=O)[O-])c1C; 415.2
[C]#Cc1c(CN)cnnc1CC=C: [C-]#Cc1c(CN)cnnc1CC=C; 390.1
C#Cc1c(C[NH])cnnc1CC=C: C#Cc1c(C[NH-])cnnc1CC=C; 160.3